# Tautomers, calculated (gas phase, 298.15 K, machine-learned potential, ±2 kJ/mol)

tautomer A	tautomer B	ΔH (A to B) (kJ/mol)	ΔG (A to B) (kJ/mol)
OC(O)=CCc1ccc(Cl)cc1	O=C(O)CCc1ccc(Cl)cc1	-107	-106